Geometry and vibrations (computed, isolated molecules, Å, at the energy minimum)

**N#CO/N=C/OB(O)c1cnncn1, C5H4BN5O3**

Vibrational wavenumbers, cm⁻¹: 24, 50, 53, 78, 97, 129, 147, 185, 266, 336, 349, 357, 397, 416, 483, 530, 594, 657, 661, 699, 700, 806, 814, 903, 939, 973, 992, 1004, 1040, 1057, 1111, 1116, 1170, 1252, 1260, 1325, 1360, 1400, 1452, 1484, 1540, 1605, 1700, 2305, 3183, 3207, 3212, 3770
Zero-point energy: 294 kJ/mol
Entropy at 298.15 K (vibrations below 60 cm^-1 counted as 60): 477.9 J/(mol K)
Rotational constants (GHz): 2.484, 0.237, 0.216

18
N#CO/N=C/OB(O)c1cnncn1 C5H4BN5O3
H -2.229 0.590 -0.674
C -2.332 -0.331 -0.118
O 1.248 -1.191 0.928
O 0.524 0.678 -0.331
N 3.878 4.533 -2.345
O 3.357 2.495 -1.078
C -1.228 -0.975 0.443
C -2.672 -2.533 1.202
N -1.409 -2.112 1.123
N 1.937 2.213 -1.101
C 3.589 3.577 -1.757
H 2.587 0.580 0.020
N -3.568 -0.809 -0.002
H -2.864 -3.448 1.743
H 0.885 -1.974 1.362
N -3.742 -1.940 0.676
C 1.780 1.136 -0.443
B 0.261 -0.486 0.353

**N#CO/N=C\OB(O)c1cnncn1, C5H4BN5O3**

Vibrational wavenumbers, cm⁻¹: 24, 46, 62, 68, 96, 131, 162, 215, 226, 311, 344, 403, 413, 487, 545, 570, 605, 662, 669, 701, 735, 813, 814, 888, 926, 940, 992, 1004, 1038, 1056, 1110, 1122, 1159, 1214, 1261, 1324, 1337, 1391, 1453, 1485, 1540, 1605, 1723, 2305, 3203, 3211, 3220, 3770
Zero-point energy: 295 kJ/mol
Entropy at 298.15 K (vibrations below 60 cm^-1 counted as 60): 476.0 J/(mol K)
Rotational constants (GHz): 1.568, 0.302, 0.253

18
N#CO/N=C\OB(O)c1cnncn1 C5H4BN5O3
B -0.955 0.075 -0.071
N -1.332 -1.342 1.900
O -2.275 0.221 -0.255
C -0.400 -0.781 1.122
N 1.349 -1.721 2.448
N 0.319 1.984 -2.783
C -0.861 -2.067 2.916
O 1.683 1.672 -2.429
C 0.950 -0.984 1.415
H 1.733 -0.547 0.811
C 2.479 2.223 -3.295
C -0.460 1.422 -1.949
N 3.255 2.680 -4.025
H -1.519 1.575 -2.100
N 0.419 -2.277 3.219
O -0.047 0.669 -0.919
H -1.579 -2.540 3.571
H -2.760 -0.263 0.425

**COC(=O)[C@](CC1(C=O)CC1)(C(=O)CNN)c1nnn(P(C)C)n1, C13H21N6O4P**

Vibrational wavenumbers, cm⁻¹: 16, 32, 35, 42, 51, 52, 58, 73, 82, 93, 106, 124, 132, 144, 147, 163, 184, 192, 205, 212, 228, 245, 258, 263, 268, 287, 301, 322, 327, 346, 350, 364, 375, 410, 420, 462, 497, 532, 606, 630, 698, 707, 718, 730, 738, 758, 786, 798, 804, 823, 839, 841, 865, 885, 909, 910, 942, 967, 975, 982, 984, 996, 1019, 1032, 1044, 1054, 1068, 1088, 1109, 1114, 1145, 1164, 1175, 1181, 1185, 1213, 1221, 1223, 1252, 1284, 1289, 1292, 1318, 1319, 1334, 1344, 1375, 1376, 1380, 1408, 1427, 1443, 1457, 1457, 1467, 1469, 1471, 1480, 1483, 1495, 1497, 1501, 1518, 1529, 1681, 1763, 1780, 1787, 2930, 3020, 3038, 3039, 3065, 3070, 3103, 3127, 3129, 3130, 3141, 3143, 3146, 3158, 3159, 3189, 3243, 3264, 3449, 3536, 3566
Zero-point energy: 937 kJ/mol
Entropy at 298.15 K (vibrations below 60 cm^-1 counted as 60): 736.0 J/(mol K)
Rotational constants (GHz): 0.309, 0.166, 0.137

45
COC(=O)[C@](CC1(C=O)CC1)(C(=O)CNN)c1nnn(P(C)C)n1 C13H21N6O4P
H -2.886 1.684 -2.991
N 1.247 1.413 0.355
H -1.987 -4.683 1.669
C -2.057 -3.136 0.093
H 4.955 2.954 -0.513
H 1.778 -1.366 -2.521
O 0.380 -4.625 0.286
C -1.913 0.411 0.263
C 4.181 2.334 -0.061
C -0.955 -2.804 1.072
O 1.106 -1.480 -0.560
O -2.965 -0.099 0.557
H 1.868 3.533 -1.256
N -3.408 1.330 -2.201
H 3.648 1.789 -0.838
H 0.090 -1.423 2.309
C -0.568 -0.285 0.599
N 0.425 1.147 2.405
H -3.856 2.065 -0.436
N 1.814 2.236 1.240
C 0.283 -3.619 0.950
H 1.137 -3.259 1.552
C -0.773 -1.415 1.642
H -1.793 -3.854 -0.668
H -1.634 2.505 0.364
H -2.864 -3.144 2.151
C -0.051 -0.843 -0.725
C 0.391 0.747 1.111
C 1.620 -2.111 -1.747
H 1.359 4.818 -0.133
H 4.661 1.634 0.620
H -3.104 0.372 -2.047
C -1.859 1.773 -0.420
H -2.704 -2.325 -0.198
O -0.635 -0.746 -1.774
H -1.634 -1.140 2.247
C -2.164 -3.633 1.490
H 0.919 -2.865 -2.094
N 1.330 2.086 2.469
P 3.067 3.435 0.876
H 2.905 4.951 -0.972
H 2.554 -2.569 -1.446
C 2.207 4.251 -0.512
N -3.084 2.155 -1.082
H -1.033 1.801 -1.129

**CSCNC(=O)C[S@](C)=O, C5H11NO2S2**

Vibrational wavenumbers, cm⁻¹: 50, 74, 80, 108, 122, 169, 202, 225, 246, 279, 303, 334, 368, 411, 453, 587, 663, 691, 696, 725, 752, 766, 834, 881, 957, 963, 990, 1002, 1050, 1065, 1103, 1164, 1238, 1285, 1290, 1335, 1347, 1367, 1439, 1452, 1457, 1480, 1482, 1504, 1589, 1754, 3034, 3036, 3077, 3080, 3126, 3140, 3143, 3150, 3157, 3157, 3491
Zero-point energy: 436 kJ/mol
Entropy at 298.15 K (vibrations below 60 cm^-1 counted as 60): 458.7 J/(mol K)
Rotational constants (GHz): 1.359, 0.740, 0.597

21
CSCNC(=O)C[S@](C)=O C5H11NO2S2
C 1.073 1.466 -1.442
N -0.754 1.089 0.087
H -1.337 -0.778 3.029
H -2.721 0.617 -0.313
S 2.253 0.396 -0.568
O -1.093 0.733 -2.139
H 0.580 -1.303 -0.803
H 2.246 -1.945 -0.708
C -0.369 1.060 -1.217
H 1.299 1.422 -2.505
H -2.351 0.939 1.395
H -0.709 -2.349 2.512
C 1.609 -1.177 -1.140
H 1.279 2.464 -1.058
C -1.994 0.471 0.480
H 1.667 -1.207 -2.227
O 1.918 0.497 0.883
C -0.845 -1.311 2.218
H 0.004 1.110 0.761
S -1.883 -1.319 0.743
H 0.130 -0.872 2.011

**C=C[C@H](OC(=O)Cc1ccc(Cl)cc1)P(C)C, C13H16ClO2P**

Vibrational wavenumbers, cm⁻¹: 15, 27, 43, 45, 65, 70, 89, 130, 146, 181, 197, 214, 225, 238, 251, 278, 307, 338, 368, 384, 394, 415, 416, 502, 511, 604, 612, 642, 666, 691, 711, 728, 766, 793, 827, 836, 842, 876, 890, 894, 931, 947, 950, 967, 970, 973, 983, 1012, 1024, 1037, 1118, 1120, 1151, 1169, 1197, 1224, 1251, 1284, 1311, 1313, 1317, 1321, 1328, 1335, 1346, 1439, 1461, 1462, 1471, 1478, 1482, 1483, 1531, 1622, 1645, 1691, 1788, 3031, 3034, 3083, 3093, 3118, 3122, 3129, 3131, 3146, 3148, 3164, 3182, 3185, 3211, 3213, 3242
Zero-point energy: 685 kJ/mol
Entropy at 298.15 K (vibrations below 60 cm^-1 counted as 60): 585.5 J/(mol K)
Rotational constants (GHz): 0.700, 0.211, 0.186

33
C=C[C@H](OC(=O)Cc1ccc(Cl)cc1)P(C)C C13H16ClO2P
O -1.268 0.737 -0.199
H -0.743 -0.154 -3.258
H -4.041 3.367 1.925
C -0.378 -0.090 2.618
C -3.084 3.253 1.437
H 1.849 1.907 0.328
H -1.791 -0.869 -2.013
H 1.747 -0.378 -3.045
C -0.731 0.889 -1.421
C 0.092 -2.285 -0.795
H -0.853 2.736 0.148
H -0.896 -2.422 -0.375
H -2.989 1.175 1.719
C 2.409 -2.882 -0.880
H -0.536 -0.785 1.793
C 2.636 -1.920 -1.855
C -2.502 2.061 1.328
C -0.828 -0.402 -2.203
H 2.390 0.814 1.605
Cl 3.725 -3.863 -0.329
H -1.287 -0.012 3.212
H 0.409 -0.480 3.263
H -2.612 4.146 1.048
P 0.141 1.569 2.023
C 1.551 1.071 0.959
C 1.575 -1.140 -2.296
O -0.199 1.892 -1.820
C 1.143 -3.074 -0.344
H 3.629 -1.786 -2.258
H 0.987 -3.829 0.413
H 1.319 0.210 0.331
C -1.156 1.857 0.716
C 0.294 -1.314 -1.773

**NS(=O)(=O)[C@]1(/N=C/[C@H]2CCc3cccnc3C2)CCO[C@@H]1C(F)F, C15H19F2N3O3S**

Vibrational wavenumbers, cm⁻¹: 11, 18, 49, 62, 77, 88, 96, 112, 126, 135, 148, 179, 204, 222, 236, 246, 257, 264, 294, 311, 321, 340, 377, 378, 423, 430, 438, 482, 509, 513, 524, 538, 565, 585, 594, 627, 667, 706, 716, 725, 742, 744, 773, 801, 824, 835, 847, 893, 901, 935, 941, 962, 967, 987, 989, 997, 1015, 1019, 1058, 1074, 1078, 1092, 1101, 1118, 1128, 1134, 1141, 1158, 1179, 1183, 1201, 1201, 1210, 1220, 1231, 1243, 1255, 1262, 1271, 1288, 1314, 1324, 1340, 1362, 1363, 1370, 1385, 1393, 1397, 1406, 1410, 1416, 1448, 1470, 1480, 1487, 1493, 1497, 1497, 1532, 1582, 1621, 1637, 1709, 2976, 3020, 3038, 3042, 3046, 3050, 3054, 3070, 3084, 3091, 3105, 3122, 3138, 3142, 3169, 3173, 3207, 3520, 3640
Zero-point energy: 898 kJ/mol
Entropy at 298.15 K (vibrations below 60 cm^-1 counted as 60): 639.9 J/(mol K)
Rotational constants (GHz): 0.380, 0.147, 0.135

43
NS(=O)(=O)[C@]1(/N=C/[C@H]2CCc3cccnc3C2)CCO[C@@H]1C(F)F C15H19F2N3O3S
C -0.847 0.881 2.174
C -1.856 -1.719 1.511
H -1.152 1.635 -2.743
H -2.839 -3.119 0.216
C -0.385 1.105 -3.302
C 1.011 1.011 -1.083
C -2.551 -0.519 0.917
H -0.721 1.819 2.725
C -0.574 -0.272 3.141
H -3.627 -0.706 0.896
H -1.649 -5.090 1.185
N -0.268 -2.664 3.056
O 1.733 0.022 -3.099
F -0.981 0.227 -4.149
H 2.146 2.882 -3.286
N -0.089 0.944 -0.135
H 3.208 3.551 -2.144
F 0.284 1.998 -4.078
C -2.119 -2.995 1.016
C -2.276 0.792 1.652
H 3.666 0.199 -2.490
H 0.469 -0.296 3.458
H 2.026 -0.606 -0.126
N 2.532 2.830 -2.352
C 2.759 -0.292 -2.152
C 2.293 0.222 -0.782
H 0.017 -0.551 -2.080
C 0.200 0.907 1.103
H 2.916 -1.371 -2.137
C 0.567 0.346 -2.398
H -0.006 -4.699 3.014
H 1.236 0.907 1.456
C -1.462 -4.090 1.548
O 0.179 3.449 -1.605
H -1.172 -0.127 4.044
H -2.230 -0.421 -0.120
H -2.941 0.877 2.514
C -0.914 -1.609 2.538
C -0.544 -3.871 2.570
H -2.488 1.631 0.990
H 3.046 0.826 -0.284
O 2.028 3.168 0.019
S 1.375 2.788 -1.196